# Acidities, computed (gas phase, 298.15 K, ±2 kJ/mol)

## C=CCCC(C)C(=O)N=[N+]=[N-]

ion formed: atom, deprotonation enthalpy (kJ/mol)
C=CCC[C-](C)C(=O)N=[N+]=[N-]: C, 1491.0

## CCCC(=O)OCS(C)(=O)=O

CC[CH-]C(=O)OCS(C)(=O)=O: C, 1473.2
[CH2-]S(=O)(=O)COC(=O)CCC: C, 1509.7
CCCC(=O)O[CH-]S(C)(=O)=O: C, 1516.6

## CSCC(=O)C=CCN(C)C

CS[CH-]C(=O)C=CCN(C)C: C, 1478.9